Calculated reaction thermochemistry (gas phase, 298.15 K, from a machine-learned potential, ±0.03 eV)

| reaction | type | heat of reaction (eV) |
| --- | --- | --- |
| CS(=O)(=O)C1CC(=O)N1 + chlorine, ClCl ⇌ CS(=O)(=O)C1NC(=O)C1Cl + hydrogen chloride, Cl | chlorination of a saturated carbon | -1.070 |
| CS(=O)(=O)C1CC(=O)N1 + chlorine, ClCl ⇌ CS(=O)(=O)C1(Cl)CC(=O)N1 + hydrogen chloride, Cl | chlorination of a saturated carbon | -1.225 |
| CS(=O)(=O)C1CNC1=O + chlorine, ClCl ⇌ CS(=O)(=O)C1C(=O)NC1Cl + hydrogen chloride, Cl | chlorination of a saturated carbon | -1.259 |
| CS(=O)(=O)C1CNC1=O + chlorine, ClCl ⇌ CS(=O)(=O)C1(Cl)CNC1=O + hydrogen chloride, Cl | chlorination of a saturated carbon | -1.091 |
| CS(=O)C1CNC1=O + chlorine, ClCl ⇌ O=C1NCC1S(=O)CCl + hydrogen chloride, Cl | chlorination of a saturated carbon | -1.095 |
| CS(=O)C1CNC1=O + chlorine, ClCl ⇌ CS(=O)C1C(=O)NC1Cl + hydrogen chloride, Cl | chlorination of a saturated carbon | -1.312 |